## Tautomeric equilibria, calculated (gas phase, 298.15 K, ±1.7 kJ/mol)

| tautomer A | tautomer B | ΔH (A to B) (kJ/mol) | ΔG (A to B) (kJ/mol) | B at equilibrium (%) |
| --- | --- | --- | --- | --- |
| C#CC=CCC(O)=CF | C#CCC=CC(=O)CF | -34.9 | -36.3 | >99 |
| C#CC=CCC(=O)CF | C#CCC=CC(=O)CF | 6.1 | 6.3 | 7 |
| C#CCC=CC(O)=CF | C#CCC=CC(=O)CF | -29.2 | -31.7 | >99 |
| C#CC=CC=C(O)CF | C#CCC=CC(=O)CF | -12.1 | -13.8 | >99 |